## Enthalpies of isomers (computed, gas phase, 298.15 K)

### C5H8O2S (±1.5 kJ/mol)

isomer: ΔH relative to the lowest isomer listed (kJ/mol)
O=C(O)[C@@H]1CCSC1: 0.0
CC(=O)CC(=S)CO: 127.6
C=CC(=O)OCSC: 117.3
C=CO[C@@H](O)/C=C\S: 211.0
CCC(=S)OC(C)=O: 76.8
CS[C@@H]1COC(=O)C1: 52.1
CC(=O)/C=C/OCS: 158.0
C=CO[C@@H](S)/C=C\O: 219.7
CC(=O)/C=C/[C@@H](O)S: 128.8
CC(=O)CCC(=O)S: 42.4
C[S@@](=O)[C@H]1C=C(O)C1: 269.7
C[S@@](=O)[C@H]1C[C@@H]1C=O: 236.0

### C13H18N2O5S3 (±1.4 kJ/mol)

CCOc1cnncc1S[C@@H]1S[C@@]1(C[C@@H]1CCOO1)S(C)(=O)=O: 7.8
CCOc1cnncc1S[C@@H]1S[C@]1(C[C@H]1CCOO1)S(C)(=O)=O: 0.0
CCOc1cnncc1S[C@@H]1S[C@]1(C[C@@H]1CCOO1)S(C)(=O)=O: 11.8
CCOc1cnncc1S[C@@H]1S[C@@]1(C[C@H]1CCOO1)S(C)(=O)=O: 13.1

### C7H10F3NO2 (±1 kJ/mol)

C=CO[C@@H](/C=C/OC(F)(F)F)CN: 3.4
C=CO[C@@H](/C=C\OC(F)(F)F)CN: 0.0

### C13H20F3NO (±1.2 kJ/mol)

FC(F)(F)O[C@@H]1N[C@@H]2CCC[C@H]2[C@@H]2CCCC[C@@H]21: 1.7
FC(F)(F)O[C@@H]1N[C@@H]2CCC[C@@H]2[C@@H]2CCCC[C@@H]21: 9.1
FC(F)(F)O[C@@H]1N[C@@H]2CCC[C@@H]2[C@H]2CCCC[C@@H]21: 0.0
FC(F)(F)O[C@@H]1N[C@@H]2CCC[C@@H]2[C@H]2CCCC[C@H]21: 12.1

### C7H8N2O2 (±2 kJ/mol)

CC(=O)Oc1ccnc(C)n1: 0.0
COCc1ccnc(C=O)n1: 141.1

### C14H27NO4 (±1.2 kJ/mol)

CCO[C@@H](C(C)C)[C@@H](C)[C@H]1CC[C@@H]([N+](=O)[O-])[C@H]1OC: 0.0
CCO[C@@H](C(C)C)[C@@H](C)[C@@H]1CC[C@H]([N+](=O)[O-])[C@@H]1OC: 0.4
CCO[C@@H](C(C)C)[C@@H](C)[C@@H]1CC[C@@H]([N+](=O)[O-])[C@H]1OC: 6.0
CCO[C@@H](C(C)C)[C@@H](C)[C@H]1CC[C@H]([N+](=O)[O-])[C@H]1OC: 0.8